# Bonds broken and formed, calculated (isolated molecules, 298.15 K, bond dissociation enthalpies in kJ/mol, ±1.9 kJ/mol)

O=[N+]([O-])C=NO + CCl → C[N+](=O)[O-] + ON=CCl
Broken: N-C in O=[N+]([O-])C=NO 248, C-Cl in CCl 350
Formed: N-C in C[N+](=O)[O-] 253, C-Cl in ON=CCl 376
ΔH = 598 - 629 = -31 kJ/mol